## Reaction enthalpies from bond strengths, computed (gas phase, 298.15 K, bond dissociation enthalpies in kJ/mol, ±2 kJ/mol)

COP(OC)OCc1ccc([N+](=O)[O-])cc1 + BrBr -> O=[N+]([O-])c1ccc(Br)cc1 + COP(OC)OCBr
Broken: C-C in COP(OC)OCc1ccc([N+](=O)[O-])cc1 426.6, Br-Br in BrBr 192.5
Formed: C-Br in O=[N+]([O-])c1ccc(Br)cc1 342.1, C-Br in COP(OC)OCBr 288.4
ΔH = 619.1 - 630.5 = -11.4 kJ/mol

COP(OC)OCc1ccco1 + CCl -> C + COP(OC)OCc1occc1Cl
Broken: H-C in COP(OC)OCc1ccco1 502.5, C-Cl in CCl 349.7
Formed: H-C in C 438.0, C-Cl in COP(OC)OCc1occc1Cl 424.8
ΔH = 852.2 - 862.8 = -10.6 kJ/mol

C=CCOS(=O)(=O)O + OO -> O=S(=O)(O)O + C=CCOO
Broken: S-O in C=CCOS(=O)(=O)O 355.9, O-O in OO 209.5
Formed: S-O in O=S(=O)(O)O 389.2, O-O in C=CCOO 186.7
ΔH = 565.4 - 575.9 = -10.5 kJ/mol